Distorted molecules: calculated positions (Å) and forces (kcal/mol/Å, ±0.2); atoms in the order of the SMILES, hydrogens last

# C=C(CO/C=C\OC(C)=O)c1ccc(Cl)cc1

Energy above the relaxed shape: 46.7 kcal/mol

C1: at (1.538, -1.683, -2.501); force (-52.7, 124.6, -9.7)
C2: at (0.466, -1.397, -1.677); force (45.8, -102.4, -44.5)
C3: at (-0.132, -2.659, -1.084); force (14.9, 31.6, 40.6)
O4: at (-0.221, -2.458, 0.363); force (-175.9, -20.9, -83.1)
C5: at (0.807, -2.253, 0.978); force (170.8, 84.8, 121.6)
C6: at (1.122, -1.197, 1.843); force (-118.0, -22.3, -78.3)
O7: at (0.058, -0.214, 2.001); force (16.0, -37.7, -7.3)
C8: at (0.408, 1.004, 2.416); force (33.1, -13.7, 24.0)
C9: at (-0.798, 1.794, 2.778); force (-32.8, -58.3, -4.2)
O10: at (1.574, 1.312, 2.591); force (-21.7, 7.1, -5.9)
C11: at (-0.099, -0.122, -1.423); force (-7.6, 2.8, 10.2)
C12: at (0.735, 0.922, -1.215); force (12.5, 68.3, 6.9)
C13: at (0.154, 2.190, -0.889); force (124.1, 22.7, 3.5)
C14: at (-1.154, 2.356, -0.708); force (-30.0, 21.6, -9.1)
Cl15: at (-1.803, 3.925, -0.362); force (-0.6, -2.4, 2.9)
C16: at (-1.997, 1.294, -0.950); force (-30.3, 3.3, 11.0)
C17: at (-1.468, 0.075, -1.240); force (6.6, -9.7, -6.5)
H18: at (1.806, -0.793, -3.181); force (5.0, -35.6, 25.9)
H19: at (1.934, -2.601, -2.730); force (15.8, -46.4, -2.0)
H20: at (0.473, -3.532, -1.215); force (14.1, -8.8, -10.7)
H21: at (-1.117, -2.880, -1.412); force (-20.9, 0.1, -3.4)
H22: at (1.626, -2.896, 0.785); force (24.9, -20.7, 0.0)
H23: at (1.985, -0.989, 2.328); force (56.1, 6.1, 30.5)
H24: at (-1.555, 1.679, 2.005); force (1.5, 4.0, -2.8)
H25: at (-0.548, 2.760, 2.930); force (17.1, 71.7, 6.4)
H26: at (-1.295, 1.432, 3.697); force (13.8, -3.9, -8.0)
H27: at (1.835, 0.882, -1.289); force (-19.0, -6.2, 1.3)
H28: at (0.934, 3.060, -0.733); force (-44.8, -39.0, -5.9)
H29: at (-3.063, 1.459, -0.854); force (1.3, -5.5, -0.4)
H30: at (-2.087, -0.771, -1.351); force (-19.3, -15.4, -3.1)

# C=CO[C@H](/C=C/c1ccc(Cl)cc1)N(C)C

Energy above the relaxed shape: 62.7 kcal/mol

C1: at (2.712, -0.768, -1.684); force (42.6, -8.1, 17.0)
C2: at (1.677, -1.514, -2.059); force (-60.6, 103.8, 34.7)
O3: at (0.306, -1.073, -2.005); force (54.0, -53.4, -9.1)
C4: at (0.050, 0.293, -1.764); force (22.3, -25.4, 9.0)
C5: at (0.047, 0.558, -0.287); force (-58.7, 196.7, -198.4)
C6: at (0.221, -0.233, 0.597); force (32.6, -130.8, 228.9)
C7: at (0.165, 0.095, 2.094); force (11.7, -40.5, 10.8)
C8: at (0.534, -0.982, 3.034); force (-31.7, 110.9, -76.2)
C9: at (0.503, -0.662, 4.347); force (-4.8, -30.5, 78.6)
C10: at (0.043, 0.553, 4.883); force (-1.0, 12.2, -84.0)
Cl11: at (-0.008, 0.863, 6.550); force (-1.1, 1.1, 6.8)
C12: at (-0.356, 1.574, 3.892); force (32.7, -59.8, 131.5)
C13: at (-0.242, 1.366, 2.616); force (1.5, -56.3, -120.5)
N14: at (-1.137, 0.639, -2.396); force (-56.7, -20.5, -43.7)
C15: at (-2.328, -0.170, -1.953); force (-17.0, 83.8, -64.9)
C16: at (-1.034, 0.432, -3.890); force (-4.8, 70.6, -8.5)
H17: at (2.652, 0.228, -1.153); force (2.5, -32.3, -22.6)
H18: at (3.717, -1.324, -1.754); force (-35.9, 29.8, 3.5)
H19: at (1.730, -2.467, -2.376); force (2.9, -68.4, -27.0)
H20: at (0.809, 0.826, -2.297); force (19.9, 17.2, 0.9)
H21: at (-0.288, 1.609, -0.170); force (10.8, -12.7, 11.1)
H22: at (0.452, -1.249, 0.397); force (6.1, -19.3, -4.8)
H23: at (0.816, -1.873, 2.581); force (12.2, -37.9, -2.6)
H24: at (0.735, -1.502, 5.038); force (-0.4, 20.8, -4.7)
H25: at (-0.601, 2.465, 4.314); force (-23.6, 58.4, 19.0)
H26: at (-0.613, 2.055, 1.864); force (5.9, 8.1, 7.6)
H27: at (-2.265, -1.168, -2.222); force (3.4, -45.5, -18.0)
H28: at (-3.243, 0.349, -2.476); force (36.7, -27.9, 26.2)
H29: at (-2.420, -0.108, -0.934); force (-8.3, 7.2, 57.9)
H30: at (-1.978, 0.925, -4.381); force (39.0, -28.7, 21.2)
H31: at (-0.155, 1.042, -4.276); force (-22.5, -13.1, 13.1)
H32: at (-0.843, -0.572, -4.248); force (-9.7, -9.7, 7.3)

# COc1ccc(C/C(O)=C\C(C)=O)cc1

Energy above the relaxed shape: 68.8 kcal/mol

C1: at (-3.589, 1.140, 3.853); force (38.5, -12.6, -37.6)
O2: at (-2.968, 1.820, 2.735); force (-11.9, 13.1, -3.6)
C3: at (-1.931, 1.242, 2.067); force (-106.6, -120.1, 195.0)
C4: at (-1.442, 1.800, 1.078); force (92.1, 164.3, -232.5)
C5: at (-0.367, 1.313, 0.315); force (5.1, -3.3, -15.1)
C6: at (0.195, 0.095, 0.695); force (8.0, 11.0, -2.9)
C7: at (1.263, -0.472, -0.116); force (-46.5, -144.0, 3.5)
C8: at (0.791, -1.152, -1.448); force (-34.7, 17.9, 110.0)
O9: at (-0.380, -1.801, -1.372); force (-32.7, 1.3, 53.2)
C10: at (1.401, -1.140, -2.577); force (61.2, 6.4, -99.0)
C11: at (2.711, -0.544, -2.962); force (28.1, 33.1, 185.0)
C12: at (3.121, -0.599, -4.288); force (55.7, -45.8, -102.2)
O13: at (3.510, -0.029, -2.038); force (-69.6, -41.7, -80.8)
C14: at (-0.290, -0.583, 1.800); force (-70.4, 9.4, 26.6)
C15: at (-1.495, -0.013, 2.463); force (95.8, -52.0, -26.2)
H16: at (-4.022, 0.172, 3.486); force (2.1, 20.5, 13.4)
H17: at (-4.301, 1.891, 4.130); force (-11.3, -5.0, 16.3)
H18: at (-2.773, 0.946, 4.575); force (-20.0, 1.7, 2.5)
H19: at (-1.830, 2.782, 0.643); force (3.8, -31.3, 27.5)
H20: at (0.042, 1.810, -0.644); force (-21.9, -14.1, 43.3)
H21: at (2.003, 0.041, -0.455); force (101.6, 100.8, -34.7)
H22: at (1.839, -1.302, 0.428); force (-24.0, 19.3, -10.1)
H23: at (-0.759, -1.634, -0.435); force (18.1, -9.0, -51.2)
H24: at (0.900, -1.663, -3.381); force (-1.6, -1.0, -2.7)
H25: at (4.126, -0.169, -4.434); force (-14.3, 4.1, 5.5)
H26: at (2.405, -0.127, -4.953); force (-1.5, -3.0, -4.7)
H27: at (3.298, -1.710, -4.652); force (-19.1, 44.8, 17.0)
H28: at (0.083, -1.596, 2.105); force (-6.9, 28.8, -6.7)
H29: at (-1.807, -0.637, 3.270); force (-17.2, 6.6, 11.0)